## Reaction enthalpies from bond strengths (computed, isolated molecules, 298.15 K, bond dissociation enthalpies in kJ/mol, ±2 kJ/mol)

CN(CS)C(=O)CCO + OO → OCO + CN(CS)C(=O)CO
Broken: C-C in CN(CS)C(=O)CCO 362, O-O in OO 210
Formed: C-O in OCO 413, C-O in CN(CS)C(=O)CO 389
ΔH = 572 - 802 = -230 kJ/mol

C#CC#N + F → C#CF + C#N
Broken: C-C in C#CC#N 633, F-H in F 570
Formed: C-F in C#CF 542, C-H in C#N 528
ΔH = 1203 - 1070 = 133 kJ/mol

COC(=O)Cc1ccc([N+](=O)[O-])cc1 + O → COC(=O)CO + O=[N+]([O-])c1ccccc1
Broken: C-C in COC(=O)Cc1ccc([N+](=O)[O-])cc1 414, O-H in O 496
Formed: C-O in COC(=O)CO 380, C-H in O=[N+]([O-])c1ccccc1 474
ΔH = 910 - 854 = 56 kJ/mol

c1ccc(Oc2cc(-c3ccccc3)[nH]n2)cc1 + N → NOc1ccccc1 + c1ccc(-c2ccn[nH]2)cc1
Broken: O-C in c1ccc(Oc2cc(-c3ccccc3)[nH]n2)cc1 354, N-H in N 449
Formed: O-N in NOc1ccccc1 149, C-H in c1ccc(-c2ccn[nH]2)cc1 491
ΔH = 803 - 640 = 163 kJ/mol

NC(=O)CC(N)CF + CCl → CCF + NC(=O)CC(N)Cl
Broken: C-C in NC(=O)CC(N)CF 359, C-Cl in CCl 350
Formed: C-C in CCF 388, C-Cl in NC(=O)CC(N)Cl 343
ΔH = 709 - 731 = -22 kJ/mol

O=Cc1ccc(C2CC2)s1 + ClCl → O=Cc1ccc(Cl)s1 + ClC1CC1
Broken: C-C in O=Cc1ccc(C2CC2)s1 492, Cl-Cl in ClCl 242
Formed: C-Cl in O=Cc1ccc(Cl)s1 408, C-Cl in ClC1CC1 384
ΔH = 734 - 792 = -58 kJ/mol